Effects of one substituent, computed (isolated molecules, 298.15 K, from a machine-learned potential, ±2 kJ/mol)

Bond dissociation enthalpy:

substituent: molecule, product, bond dissociation enthalpy (kJ/mol)
dimethylamino: CN(C)c1cccc2cc(-c3ccccc3)[nH]c12, CN(C)c1[c]ccc2cc(-c3ccccc3)[nH]c12 + [H], 471.9
hydroxymethyl: OCc1cccc2cc(-c3ccccc3)[nH]c12, OCc1[c]ccc2cc(-c3ccccc3)[nH]c12 + [H], 473.2
vinyl: C=Cc1cccc2cc(-c3ccccc3)[nH]c12, C=Cc1[c]ccc2cc(-c3ccccc3)[nH]c12 + [H], 473.6
hydroxy: Oc1cccc2cc(-c3ccccc3)[nH]c12, Oc1[c]ccc2cc(-c3ccccc3)[nH]c12 + [H], 476.2
nitro: O=[N+]([O-])c1cccc2cc(-c3ccccc3)[nH]c12, O=[N+]([O-])c1[c]ccc2cc(-c3ccccc3)[nH]c12 + [H], 484.4

nitro: O=C(CO)c1cccc([N+](=O)[O-])c1, O=[C]CO + O=[N+]([O-])c1c[c]ccc1, 419.0
acetyl: CC(=O)c1cccc(C(=O)CO)c1, CC(=O)c1c[c]ccc1 + O=[C]CO, 421.4
vinyl: C=Cc1cccc(C(=O)CO)c1, C=Cc1c[c]ccc1 + O=[C]CO, 422.0
isopropyl: CC(C)c1cccc(C(=O)CO)c1, CC(C)c1c[c]ccc1 + O=[C]CO, 422.9
hydroxy: O=C(CO)c1cccc(O)c1, O=[C]CO + Oc1c[c]ccc1, 423.7

Deprotonation enthalpy:

substituent: molecule, product, deprotonation enthalpy (kJ/mol)
4-fluorophenyl: C=CCNC(=O)Nc1ccc(F)cc1, C=CC[N-]C(=O)Nc1ccc(F)cc1, 1451.5
chloromethyl: C=CCNC(=O)NCCl, C=CC[N-]C(=O)NCCl, 1455.2
fluoromethyl: C=CCNC(=O)NCF, C=CC[N-]C(=O)NCF, 1472.5
methoxy: C=CCNC(=O)NOC, C=CC[N-]C(=O)NOC, 1486.5
isopropyl: C=CCNC(=O)NC(C)C, C=CC[N-]C(=O)NC(C)C, 1498.6